Tautomeric equilibria (computed, isolated molecules, 298.15 K, ±2 kJ/mol)

tautomer A,tautomer B,ΔH (A to B) (kJ/mol),ΔG (A to B) (kJ/mol),B at equilibrium (%)
C=CN1CCC(=C(O)O)C=C1O,C=CN1CCC(C(=O)O)CC1=O,-177,-176,>99
C=CN1CCC(=C(O)O)CC1=O,C=CN1CCC(C(=O)O)CC1=O,-104,-101,>99
C=CN1CCC(C(=O)O)C=C1O,C=CN1CCC(C(=O)O)CC1=O,-91,-91,>99